# Reaction energies, computed (isolated molecules, 298.15 K, ±2 kJ/mol)

reaction: heat of reaction (kJ/mol), Gibbs energy of reaction (kJ/mol)
NS(=O)(=O)C1CNCS1 + OO -> NS(=O)(=O)C1CNCS1=O + O: -211.3, -201.5
NS(=O)(=O)C1CNCS1 + ClCl -> NS(=O)(=O)C1SCNC1Cl + Cl: -126.4, -122.1
C=CCCCCCC#N + O -> CC(O)CCCCCC#N: -51.0, -3.2
C=CCCCCCC#N + O -> N#CCCCCCCCO: -32.5, 14.5
CC(=O)ON=CN + ClCl -> NC=NOC(=O)CCl + Cl: -97.1, -94.5
CC(=O)ON=CN + C -> CC + NC=NOC=O: 35.2, 31.8
CCCSCS + C -> CCC + CSCS: 14.8, 8.0
CCCSCS + ClCl -> CCC(Cl)SCS + Cl: -127.8, -124.1
CC(=O)SCC(C)C + ClCl -> CC(=O)SC(Cl)C(C)C + Cl: -113.2, -109.8
CC=CCN + BrBr -> CC(Br)C(Br)CN: -129.4, -79.5
CC=CCN + Cl -> CCC(Cl)CN: -69.9, -23.8